# Computed electron affinities of radicals (gas phase, 298.15 K, ±0.02 eV)

radical: anion; electron affinity (eV)
[CH2]S(=O)(=O)N1CCC(Br)C1: [CH2-]S(=O)(=O)N1CCC(Br)C1; 2.377